Computed bond lengths and angles of CN(/C=C\c1ccc([N+](=O)[O-])cc1)CCC#N (gas phase, atoms numbered as in the SMILES, hydrogens last)

| bond | length (Å) |
| --- | --- |
| C1-N2 | 1.458 |
| N2-C3 | 1.379 |
| C3=C4 | 1.352 |
| C4-C5 | 1.461 |
| C5:C6 | 1.403 |
| C6:C7 | 1.385 |
| C7:C8 | 1.388 |
| C8-N9 | 1.464 |
| N9=O10 | 1.223 |
| N9-O11 | 1.223 |
| C8:C12 | 1.386 |
| C12:C13 | 1.387 |
| N2-C14 | 1.453 |
| C14-C15 | 1.534 |
| C15-C16 | 1.461 |
| C16#N17 | 1.156 |
| C13:C5 | 1.403 |

| angle | value (degrees) |
| --- | --- |
| C1-N2-C3 | 115.7 |
| C1-N2-C14 | 115.0 |
| C3-N2-C14 | 120.9 |
| N2-C3-C4 | 129.8 |
| C3-C4-C5 | 129.0 |
| C4-C5-C6 | 119.8 |
| C4-C5-C13 | 121.9 |
| C6-C5-C13 | 118.2 |
| C5-C6-C7 | 121.4 |
| C6-C7-C8 | 118.6 |
| C7-C8-N9 | 119.0 |
| C7-C8-C12 | 122.0 |
| N9-C8-C12 | 119.0 |
| C8-N9-O10 | 117.7 |